Reaction thermochemistry, calculated (isolated molecules, 298.15 K, from a machine-learned potential, ±0.03 eV):

reaction: type | heat of reaction (eV) | Gibbs energy of reaction (eV)
O=C1CC(Br)CN1Cc1ccccc1 + C -> CN1CC(Br)CC1=O + Cc1ccccc1: exchange of groups with methane | 0.213 | 0.046
O=C1CC(Br)CN1Cl + ClCl -> O=C1C(Cl)C(Br)CN1Cl + Cl: chlorination of a saturated carbon | -1.106 | -1.084
O=C1CC(Br)CN1F + ClCl -> O=C1CC(Br)C(Cl)N1F + Cl: chlorination of a saturated carbon | -1.284 | -1.257
O=C1CC(Br)CN1O + ClCl -> O=C1CC(Cl)(Br)CN1O + Cl: chlorination of a saturated carbon | -1.089 | -1.059
O=C1CC(Br)CN1S + ClCl -> O=C1C(Cl)C(Br)CN1S + Cl: chlorination of a saturated carbon | -1.143 | -1.113
O=C1CC(Br)CN1c1ccccc1 + O[N+](=O)[O-] -> O=C1CC(Br)CN1c1ccccc1[N+](=O)[O-] + O: nitration of the aromatic ring with nitric acid | -1.146 | -1.063
O=C1CC(C(F)(F)F)CN1 + ClCl -> O=C1CC(Cl)(C(F)(F)F)CN1 + Cl: chlorination of a saturated carbon | -1.107 | -1.067
O=C1CC(C(F)(F)F)CN1C1CC1 + [H][H] -> CC(C)N1CC(C(F)(F)F)CC1=O: opening of the three-membered ring with hydrogen | -1.728 | -1.380
O=C1CC(C(F)(F)F)CN1CO -> O=CN1CC(C(F)(F)F)CC1=O + [H][H]: loss of hydrogen from the alcohol | 0.422 | 0.054
O=C1CC(C(F)(F)F)CN1F + ClCl -> O=C1CC(Cl)(C(F)(F)F)CN1F + Cl: chlorination of a saturated carbon | -1.041 | -1.002
O=C1CC(C(F)(F)F)CN1[N+](=O)[O-] + ClCl -> O=C1CC(C(F)(F)F)C(Cl)N1[N+](=O)[O-] + Cl: chlorination of a saturated carbon | -1.187 | -1.156
O=C1CC(C2CC2)CN1C(F)(F)F + ClCl -> O=C1C(Cl)C(C2CC2)CN1C(F)(F)F + Cl: chlorination of a saturated carbon | -1.137 | -1.106